Geometry and vibrations, calculated (isolated molecules, Å, at the energy minimum):

**c1ccc(ON2CCCO2)cc1, C9H11NO2**

23
C9H11NO2
C 2.729 -1.050 2.289
C 2.745 -1.665 1.040
C 1.709 -1.456 0.141
C 0.650 -0.625 0.496
O -0.320 -0.481 -0.468
N -1.453 0.274 0.003
C -2.468 0.009 -1.024
C -2.019 0.806 -2.251
C -1.118 1.875 -1.627
O -1.150 1.629 -0.202
C 0.620 0.005 1.734
C 1.667 -0.221 2.624
H 3.535 -1.215 2.988
H 3.565 -2.312 0.763
H 1.703 -1.929 -0.830
H -3.400 0.388 -0.616
H -2.541 -1.062 -1.180
H -2.867 1.236 -2.777
H -1.459 0.181 -2.941
H -0.092 1.802 -1.981
H -1.482 2.890 -1.760
H -0.198 0.657 1.992
H 1.645 0.265 3.590

Frequencies (harmonic, cm-1): 40, 52, 97, 138, 187, 250, 334, 390, 416, 508, 553, 607, 624, 701, 706, 751, 762, 811, 832, 836, 882, 897, 907, 935, 941, 971, 978, 996, 1017, 1043, 1046, 1091, 1101, 1152, 1170, 1187, 1218, 1251, 1254, 1265, 1322, 1329, 1347, 1354, 1378, 1490, 1492, 1507, 1527, 1530, 1642, 1648, 3077, 3093, 3101, 3130, 3150, 3171, 3183, 3190, 3202, 3211, 3242
Zero-point energy: 497.7 kJ/mol
Entropy at 298.15 K (vibrations below 60 cm^-1 counted as 60): 416.6 J/(mol K)
Rotational constants (GHz): 2.667, 0.541, 0.504

**C=C/C=C(\S)C(=O)C(=C)C, C8H10OS**

20
C8H10OS
C -1.958 -0.782 2.957
C -1.910 -1.051 1.645
C -0.930 -0.455 0.764
C -0.819 -0.715 -0.559
S -1.888 -1.840 -1.380
C 0.155 0.012 -1.425
O -0.020 0.080 -2.630
C 1.363 0.663 -0.832
C 2.076 0.047 0.116
C 1.794 1.938 -1.491
H -2.698 -1.238 3.598
H -1.253 -0.099 3.413
H -2.628 -1.739 1.214
H -0.249 0.262 1.200
H -1.495 -1.436 -2.597
H 3.009 0.469 0.463
H 1.763 -0.896 0.539
H 1.026 2.704 -1.390
H 1.945 1.775 -2.557
H 2.717 2.304 -1.048

Frequencies (harmonic, cm-1): 47, 66, 109, 125, 154, 173, 216, 276, 288, 322, 350, 380, 408, 437, 518, 615, 668, 683, 714, 804, 823, 906, 937, 939, 955, 974, 990, 1017, 1028, 1074, 1157, 1229, 1312, 1327, 1359, 1412, 1446, 1454, 1483, 1502, 1606, 1663, 1676, 1694, 2680, 3045, 3116, 3141, 3148, 3149, 3169, 3191, 3242, 3247
Zero-point energy: 409.4 kJ/mol
Entropy at 298.15 K (vibrations below 60 cm^-1 counted as 60): 441.6 J/(mol K)
Rotational constants (GHz): 1.460, 0.809, 0.562

**C#CC1CCNCC1, C7H11N**

19
C7H11N
C -0.323 1.307 2.556
C -0.118 0.368 1.827
C 0.130 -0.762 0.927
C -1.078 -1.012 0.010
C -1.224 0.101 -1.013
N 0.004 0.198 -1.796
C 1.137 0.573 -0.955
C 1.382 -0.520 0.071
H -0.503 2.128 3.204
H 0.291 -1.645 1.548
H -0.919 -1.954 -0.517
H -1.986 -1.100 0.607
H -1.457 1.040 -0.489
H -2.050 -0.120 -1.688
H -0.115 0.883 -2.529
H 2.016 0.694 -1.587
H 0.965 1.524 -0.430
H 1.624 -1.446 -0.454
H 2.225 -0.256 0.709

Frequencies (harmonic, cm-1): 113, 145, 256, 269, 364, 398, 437, 517, 557, 640, 645, 656, 780, 826, 829, 894, 898, 948, 1027, 1067, 1075, 1101, 1135, 1154, 1190, 1212, 1259, 1324, 1325, 1358, 1360, 1372, 1389, 1436, 1474, 1488, 1489, 1506, 1515, 2165, 2960, 2961, 3044, 3048, 3058, 3086, 3088, 3103, 3104, 3464, 3535
Zero-point energy: 442.9 kJ/mol
Entropy at 298.15 K (vibrations below 60 cm^-1 counted as 60): 352.1 J/(mol K)
Rotational constants (GHz): 3.165, 1.746, 1.561

**O=C(/C=C/[SiH3])OCCl, C4H7ClO2Si**

15
C4H7ClO2Si
O 0.570 -1.546 0.980
C -0.142 -0.602 0.774
C -0.088 0.299 -0.400
C 0.825 0.113 -1.361
Si 0.957 1.213 -2.854
O -1.142 -0.216 1.617
C -1.250 -0.965 2.799
Cl -0.141 -0.351 4.045
H -0.812 1.101 -0.426
H 1.504 -0.725 -1.223
H -0.081 2.257 -2.758
H 2.293 1.835 -2.902
H 0.761 0.421 -4.083
H -0.997 -2.005 2.627
H -2.259 -0.829 3.164

Frequencies (harmonic, cm-1): 43, 64, 95, 119, 149, 168, 259, 332, 352, 482, 590, 640, 698, 725, 766, 803, 875, 921, 944, 957, 969, 1026, 1031, 1069, 1177, 1246, 1300, 1334, 1379, 1485, 1656, 1804, 2259, 2261, 2266, 3126, 3138, 3187, 3208
Zero-point energy: 268.6 kJ/mol
Entropy at 298.15 K (vibrations below 60 cm^-1 counted as 60): 415.8 J/(mol K)
Rotational constants (GHz): 4.692, 0.464, 0.460

**CC(C)c1ccc(N(C)C)nn1, C9H15N3**

27
C9H15N3
C -0.585 1.919 -2.926
C -0.206 0.456 -2.704
C -1.244 -0.475 -3.326
C -0.016 0.150 -1.242
C -1.037 0.346 -0.298
C -0.793 0.030 1.010
C 0.483 -0.489 1.324
N 0.808 -0.897 2.597
C 2.211 -1.144 2.883
C 0.014 -0.400 3.700
N 1.429 -0.625 0.392
N 1.172 -0.315 -0.881
H -1.550 2.147 -2.470
H -0.664 2.134 -3.991
H 0.159 2.587 -2.495
H 0.761 0.267 -3.171
H -1.347 -0.275 -4.392
H -2.222 -0.332 -2.864
H -0.959 -1.519 -3.198
H -1.996 0.744 -0.599
H -1.549 0.174 1.766
H 2.795 -0.218 2.914
H 2.636 -1.780 2.116
H 2.278 -1.642 3.848
H 0.403 -0.824 4.621
H -1.024 -0.714 3.607
H 0.043 0.693 3.783

Frequencies (harmonic, cm-1): 31, 60, 85, 138, 150, 155, 181, 230, 247, 254, 270, 312, 375, 397, 469, 470, 501, 558, 579, 652, 686, 793, 809, 842, 913, 934, 973, 974, 986, 1042, 1068, 1087, 1126, 1133, 1140, 1167, 1192, 1197, 1224, 1246, 1291, 1340, 1359, 1388, 1402, 1410, 1422, 1446, 1466, 1488, 1493, 1499, 1500, 1508, 1511, 1515, 1520, 1541, 1592, 1647, 2991, 3007, 3029, 3031, 3069, 3090, 3100, 3107, 3108, 3117, 3119, 3141, 3170, 3186, 3223
Zero-point energy: 612.9 kJ/mol
Entropy at 298.15 K (vibrations below 60 cm^-1 counted as 60): 465.9 J/(mol K)
Rotational constants (GHz): 2.508, 0.472, 0.437

**NC(=O)[C@H]1C[C@H]1/C=C/Br, C6H8BrNO**

17
C6H8BrNO
N -1.370 0.350 -2.352
C -1.267 0.369 -0.995
O -2.111 -0.130 -0.273
C -0.053 1.057 -0.471
C -0.061 1.474 0.970
C 0.811 0.328 0.560
C 0.490 -1.047 0.984
C 1.448 -1.938 1.223
Br 1.077 -3.695 1.789
H -2.113 -0.194 -2.752
H -0.602 0.621 -2.934
H 0.488 1.675 -1.173
H -0.964 1.224 1.507
H 0.411 2.409 1.227
H 1.867 0.541 0.469
H -0.554 -1.309 1.098
H 2.503 -1.736 1.123

Frequencies (harmonic, cm-1): 43, 78, 121, 136, 214, 243, 256, 287, 387, 430, 449, 572, 627, 727, 751, 786, 823, 844, 882, 937, 982, 1015, 1074, 1083, 1125, 1126, 1169, 1225, 1250, 1293, 1305, 1399, 1454, 1490, 1629, 1668, 1759, 3150, 3164, 3177, 3197, 3210, 3251, 3608, 3747
Zero-point energy: 347.8 kJ/mol
Entropy at 298.15 K (vibrations below 60 cm^-1 counted as 60): 417.0 J/(mol K)
Rotational constants (GHz): 2.372, 0.426, 0.391